## Reaction thermochemistry (computed, isolated molecules, 298.15 K, from a machine-learned potential, ±5 kJ/mol)

reaction                                                                                                                            reaction enthalpy (kJ/mol)
O=C(Nc1ccccc1)NC1CCCCC1C(=O)O + methanol, CO -> COC(=O)C1CCCCC1NC(=O)Nc1ccccc1 + water, O                                           -21
O=C(Nc1ccccc1)NC1CCCCC1C(=O)O + water, O -> NC1CCCCC1C(=O)O + O=C(O)Nc1ccccc1                                                       13
O=C(Nc1ccccc1)NC1CCCCC1C(=O)O + water, O -> aniline, Nc1ccccc1 + O=C(O)NC1CCCCC1C(=O)O                                              1
O=C(Nc1ccccc1)NC1CCCCC1C(=O)O + chlorine, ClCl -> O=C(Nc1ccc(Cl)cc1)NC1CCCCC1C(=O)O + hydrogen chloride, Cl                         -114
O=C(Nc1ccccc1)Nc1ccccc1NC(=O)n1cncn1 + water, O -> Nc1ccccc1NC(=O)n1cncn1 + O=C(O)Nc1ccccc1                                         4
O=C(Nc1ccccc1)Nc1ccccc1NC(=O)n1cncn1 + nitric acid, O[N+](=O)[O-] -> O=C(Nc1ccccc1NC(=O)n1cncn1)Nc1ccccc1[N+](=O)[O-] + water, O    -125
O=C(Nc1ccccc1)Nc1ccccc1NC(=O)n1cncn1 + water, O -> aniline, Nc1ccccc1 + O=C(O)Nc1ccccc1NC(=O)n1cncn1                                16
O=C(Nc1ccccc1)Nc1ccccc1NC(=O)n1cncn1 + nitric acid, O[N+](=O)[O-] -> O=C(Nc1ccccc1)Nc1c(NC(=O)n2cncn2)cccc1[N+](=O)[O-] + water, O  -115
O=C(Nc1ccccc1)Nc1cncc(CCCc2nnco2)c1 + nitric acid, O[N+](=O)[O-] -> O=C(Nc1ccccc1)Nc1cnc([N+](=O)[O-])c(CCCc2nnco2)c1 + water, O    -113
O=C(Nc1ccccc1)Nc1cncc(CCCc2nnco2)c1 + methane, C -> CCCc1cncc(NC(=O)Nc2ccccc2)c1 + Cc1nnco1                                         21
O=C(Nc1ccccc1)Nc1cncc(CCCc2nnco2)c1 + nitric acid, O[N+](=O)[O-] -> O=C(Nc1ccccc1)Nc1cc(CCCc2nnco2)cnc1[N+](=O)[O-] + water, O      -133
O=C(Nc1ccccc1)Nc1cncc(CCCc2nnco2)c1 + methane, C -> CCc1cncc(NC(=O)Nc2ccccc2)c1 + CCc1nnco1                                         21